Calculated enthalpies of isomers (isolated molecules, 298.15 K)

**C6H8F3N (±1.9 kJ/mol)**

{"isomer": "N[C@@H]1C[C@@H]1/C=C/C(F)(F)F", "delta_h_relative_to_the_lowest_isomer_listed_kj_per_mol": 137.5}
{"isomer": "N#CCCCCC(F)(F)F", "delta_h_relative_to_the_lowest_isomer_listed_kj_per_mol": 0.0}

**C9H15NO2 (±0.9 kJ/mol)**

{"isomer": "C=C[C@@H](CCO)N/C=C/[C@@H]1CO1", "delta_h_relative_to_the_lowest_isomer_listed_kj_per_mol": 5.1}
{"isomer": "C=C[C@@H](CCO)N/C=C\\[C@H]1CO1", "delta_h_relative_to_the_lowest_isomer_listed_kj_per_mol": 5.1}
{"isomer": "C=C[C@@H](CCO)N/C=C\\[C@@H]1CO1", "delta_h_relative_to_the_lowest_isomer_listed_kj_per_mol": 0.7}
{"isomer": "C=C[C@@H](CCO)N/C=C/[C@H]1CO1", "delta_h_relative_to_the_lowest_isomer_listed_kj_per_mol": 0.0}